Geometry and vibrations of CC(=O)CC(=O)/C=C(/O)N(C)C, C8H13NO3 (computed, isolated molecules, Å, at the energy minimum):

Vibrational wavenumbers, cm⁻¹: 33, 50, 78, 108, 134, 138, 151, 189, 209, 218, 250, 293, 352, 380, 419, 428, 497, 500, 528, 583, 630, 650, 683, 758, 796, 829, 878, 904, 1034, 1046, 1056, 1093, 1140, 1163, 1173, 1196, 1230, 1236, 1272, 1288, 1330, 1350, 1399, 1455, 1463, 1466, 1477, 1479, 1496, 1504, 1506, 1520, 1551, 1666, 1687, 1758, 3028, 3032, 3044, 3051, 3105, 3119, 3121, 3147, 3160, 3169, 3175, 3176, 3824
Zero-point energy: 129.9 kcal/mol
Entropy at 298.15 K (vibrations below 60 cm^-1 counted as 60): 483.3 J/(mol K)
Rotational constants (GHz): 1.503, 0.614, 0.471

25
C8H13NO3
H 1.1794 1.6426 2.0731
C -1.2886 -1.9709 0.4831
H -1.2962 -3.5033 1.9488
N 0.6128 1.1887 -1.1847
O 2.2486 2.3326 -0.1612
O -0.3221 -0.2836 2.7511
C 0.0856 -1.3487 0.6592
H 0.9381 0.7460 -3.1808
H 2.3444 1.4166 -2.3373
C 0.8511 1.0380 1.2374
H -1.0778 0.0083 -1.6572
H -1.8837 -1.9607 2.5272
O -1.8415 -1.9454 -0.5980
H 0.4921 -1.1068 -0.3179
C 1.2104 1.4716 -0.0135
H 0.7321 -2.0899 1.1357
H -1.2409 1.7580 -1.9339
C 0.1268 -0.1524 1.6189
C 1.2683 1.4792 -2.4475
C -1.9043 -2.6390 1.6765
C -0.8264 0.9937 -1.2728
H 1.0067 2.4764 -2.8073
H -2.9134 -2.9596 1.4379
H 2.7640 2.3029 0.6496
H -1.2656 1.1058 -0.2863